**Calculated geometry (gas phase, Å, at the energy minimum)**

26
C11H10BrNO3
H 2.4614 1.1457 0.2037
H 2.1060 2.0034 1.7167
C 1.3843 -0.1640 2.9315
C -1.2309 -0.9965 -2.4985
C 0.3675 1.4012 0.6274
C -1.6414 0.3227 -2.3826
H 1.1317 0.7606 3.4384
O 1.9897 -0.0634 1.7275
Br 1.5193 -2.9687 2.6763
H 0.9369 -1.2072 0.0659
N -1.7905 -1.8202 -3.5765
H -1.4027 2.5144 0.9668
H 0.0564 2.9671 2.0035
H -2.3526 0.7256 -3.0858
C -0.3047 -1.5579 -1.6361
C 1.7937 1.1869 1.0614
C -0.1774 0.5580 -0.4618
O -2.5941 -1.2935 -4.3324
H -1.3968 2.1305 -1.2770
C 1.1289 -1.3348 3.5089
C -1.1073 1.0930 -1.3622
H 0.6972 -1.4040 4.4915
C -0.3675 2.3454 1.2269
C 0.2248 -0.7736 -0.6200
O -1.4195 -2.9818 -3.6529
H -0.0128 -2.5886 -1.7605

Structure: C=C(CO/C=C\Br)c1ccc([N+](=O)[O-])cc1

25
C8H15NO
C 1.8539 0.0963 -2.3689
C 1.3704 0.6873 -1.0265
C -1.1516 -1.8680 0.6652
H 1.3270 0.5425 -3.2109
H -0.3084 3.0200 2.4545
C 0.0924 -1.1094 0.3831
C 0.3387 -0.4614 -0.9427
H 0.7040 -1.8368 -2.7125
H -0.0498 1.3089 2.8764
H 0.9913 1.7054 -1.0048
H -2.6094 0.4687 1.6108
H -1.1358 -2.7611 1.2730
H 2.1277 0.5721 -0.2496
H -2.0400 0.4508 -0.0756
H 1.0005 -1.4587 0.8640
H 1.9280 -1.8775 -1.4280
H -1.6596 2.0360 3.0604
H 2.9215 0.1035 -2.5748
H -1.9150 -1.8450 -0.1062
C -0.7500 2.0280 2.4527
H -0.5915 -0.1622 -1.4253
C -1.7213 0.4999 0.9688
N -0.8800 -0.6134 1.3653
C 1.2110 -1.2451 -1.9533
O -1.0541 1.7192 1.1049

Structure: COC[N@@]1C[C@H]1C1CCC1

11
C3H5NOS
C 0.2899 -0.0416 -0.2769
H 1.1737 1.7390 -1.0182
C -0.6125 0.6478 0.6222
H 1.9716 -0.8050 -1.9165
O 2.0300 0.1548 -1.9191
H -2.5968 -1.5537 2.3688
S -1.6293 -1.5529 1.4502
H -0.5571 1.7336 0.6350
N -1.4843 0.1437 1.4200
C 1.1378 0.6586 -1.0442
H 0.2770 -1.1243 -0.3212

Structure: O/C=C/C=N\S

11
C3H5NOS
C -0.3891 1.1807 1.2684
H -1.1443 -0.6669 0.7306
H 1.2201 0.6215 -0.8731
N 0.5319 -1.1608 -1.4109
H -0.1275 -3.1635 -2.1499
C -0.4065 0.0846 0.4904
H -1.0799 1.2991 2.0895
C 0.4835 -0.1412 -0.6271
S -0.5667 -2.4253 -1.1288
H 1.0464 2.1254 0.4412
O 0.4322 2.2464 1.1696

Structure: O/C=C\C=N/S